# Heats of reaction, calculated (isolated molecules, 298.15 K, ±3 kJ/mol)

| reaction | heat of reaction (kJ/mol) | ΔG (kJ/mol) |
| --- | --- | --- |
| CC(C)(C)C1CCN(C(F)(F)F)C1 + C (methane) -> CC (ethane) + CC(C)C1CCN(C(F)(F)F)C1 | 15 | 9 |
| CC(C)(C)C1CCN(C(F)(F)F)C1 + ClCl (chlorine) -> CC(C)(C)C1(Cl)CCN(C(F)(F)F)C1 + Cl (hydrogen chloride) | -127 | -122 |
| CC(C)(C)C1CCN(C(F)(F)F)C1 + C (methane) -> CC(C)C (isobutane) + CC1CCN(C(F)(F)F)C1 | 17 | 6 |
| CC(C)(C)C1CCN(C(F)(F)F)C1 + ClCl (chlorine) -> CC(C)(C)C1CN(C(F)(F)F)CC1Cl + Cl (hydrogen chloride) | -124 | -120 |
| OOCC=CCCl + CSC (dimethyl sulfide) -> OCC=CCCl + CS(C)=O (dimethyl sulfoxide) | -189 | -188 |
| OOCC=CCCl + C (methane) -> CC=CCCl + COO (methyl hydroperoxide) | 17 | 7 |
| OOCC=CCCl + BrBr (bromine) -> OOCC(Br)C(Br)CCl | -125 | -75 |
| OOCC=CCCl + O (water) -> OOCCC(O)CCl | -59 | -4 |
| OOCC=CCCl -> O=CC=CCCl + O (water) | -254 | -299 |
| OOCC=CCCl + O (water) -> OCC=CCOO + Cl (hydrogen chloride) | 24 | 33 |
| OOCC=CCCl + ClCl (chlorine) -> OOCC=CC(Cl)Cl + Cl (hydrogen chloride) | -108 | -107 |
| OOCC=CCCl + Br (hydrogen bromide) -> OOCC(Br)CCCl | -73 | -27 |
| C=CC1CC(C(=O)O)CO1 + ClCl (chlorine) -> C=CC1CC(C(=O)O)C(Cl)O1 + Cl (hydrogen chloride) | -145 | -142 |
| C=CC1CC(C(=O)O)CO1 + CN (methylamine) -> C=CC1CC(C(=O)NC)CO1 + O (water) | -33 | -29 |
| C=CC1CC(C(=O)O)CO1 + Br (hydrogen bromide) -> O=C(O)C1COC(CCBr)C1 | -79 | -33 |
| C=CC1CC(C(=O)O)CO1 + O (water) -> O=C(O)C1COC(CCO)C1 | -46 | 1 |
| C=CC1CC(C(=O)O)CO1 + C (methane) -> C=CC1CC(C)CO1 + O=CO (formic acid) | 35 | 26 |
| C=CC1CC(C(=O)O)CO1 + BrBr (bromine) -> O=C(O)C1COC(C(Br)CBr)C1 | -129 | -80 |
| C=CC1CC(C(=O)O)CO1 + [H][H] (hydrogen) -> CCC1CC(C(=O)O)CO1 | -134 | -98 |
| C=CC1CC(C(=O)O)CO1 + C (methane) -> C=C (ethylene) + CC1CC(C(=O)O)CO1 | 13 | 9 |
| CSCC=Cc1cccc(C(N)=O)c1 + [H][H] (hydrogen) -> CSCCCc1cccc(C(N)=O)c1 | -109 | -71 |
| CSCC=Cc1cccc(C(N)=O)c1 + O[N+](=O)[O-] (nitric acid) -> CSCC=Cc1cccc(C(N)=O)c1[N+](=O)[O-] + O (water) | -101 | -94 |
| CSCC=Cc1cccc(C(N)=O)c1 + Br (hydrogen bromide) -> CSCCC(Br)c1cccc(C(N)=O)c1 | -60 | -12 |
| CSCC=Cc1cccc(C(N)=O)c1 + O[N+](=O)[O-] (nitric acid) -> CSCC=Cc1cc(C(N)=O)cc([N+](=O)[O-])c1 + O (water) | -125 | -119 |
| CSCC=Cc1cccc(C(N)=O)c1 + Br (hydrogen bromide) -> CSCC(Br)Cc1cccc(C(N)=O)c1 | -63 | -15 |
| CSCC=Cc1cccc(C(N)=O)c1 + O (water) -> CSCCC(O)c1cccc(C(N)=O)c1 | -32 | 19 |
| CSCC=Cc1cccc(C(N)=O)c1 + C=CC=C (1,3-butadiene) -> CSCC1CC=CCC1c1cccc(C(N)=O)c1 | -153 | -89 |
| CSCC=Cc1cccc(C(N)=O)c1 + BrBr (bromine) -> CSCC(Br)C(Br)c1cccc(C(N)=O)c1 | -101 | -48 |
| O=C(OCCl)C(O)CO + C (methane) -> CC(O)CO + O=COCCl | 44 | 33 |
| O=C(OCCl)C(O)CO + O (water) -> O=C(OCO)C(O)CO + Cl (hydrogen chloride) | -8 | -5 |
| O=C(OCCl)C(O)CO + ClCl (chlorine) -> O=C(OC(Cl)Cl)C(O)CO + Cl (hydrogen chloride) | -99 | -97 |
| O=C(OCCl)C(O)CO + C (methane) -> CC(=O)OCCl + OCCO (ethylene glycol) | 30 | 15 |
| O=C(OCCl)C(O)CO + O (water) -> O=C(O)C(O)CO + OCCl | 2 | -3 |
| O=C(OCCl)C(O)CO -> O=C(C=CO)OCCl + O (water) | 0 | -45 |
| O=C(OCCl)C(O)CO + ClCl (chlorine) -> O=C(OCCl)C(O)(Cl)CO + Cl (hydrogen chloride) | -123 | -120 |
| O=C(OCCl)C(O)CO -> C=C(O)C(=O)OCCl + O (water) | 26 | -21 |
| CCCNC(=O)CO[N+](=O)[O-] + ClCl (chlorine) -> O=C(CO[N+](=O)[O-])NCCCCl + Cl (hydrogen chloride) | -124 | -119 |
| CCCNC(=O)CO[N+](=O)[O-] + ClCl (chlorine) -> CC(Cl)CNC(=O)CO[N+](=O)[O-] + Cl (hydrogen chloride) | -131 | -129 |
| CCCNC(=O)CO[N+](=O)[O-] + O (water) -> CCCNC(=O)CO + O[N+](=O)[O-] (nitric acid) | 14 | 5 |
| CCCNC(=O)CO[N+](=O)[O-] + O (water) -> CCCN + O=C(O)CO[N+](=O)[O-] | 39 | 33 |
| CCCNC(=O)CO[N+](=O)[O-] + C (methane) -> CCC (propane) + CNC(=O)CO[N+](=O)[O-] | 22 | 10 |
| CCCNC(=O)CO[N+](=O)[O-] + C (methane) -> CCCNC(C)=O + CO[N+](=O)[O-] (methyl nitrate) | 13 | -1 |
| Nc1ccc2ccc(C=O)nc2c1 + ClCl (chlorine) -> Nc1ccc2cc(Cl)c(C=O)nc2c1 + Cl (hydrogen chloride) | -100 | -98 |
| Nc1ccc2ccc(C=O)nc2c1 + O (water) -> Nc1ccc2ccc(C(O)O)nc2c1 | -26 | 22 |
| Nc1ccc2ccc(C=O)nc2c1 + O[N+](=O)[O-] (nitric acid) -> Nc1cc([N+](=O)[O-])c2ccc(C=O)nc2c1 + O (water) | -108 | -103 |
| Nc1ccc2ccc(C=O)nc2c1 + CO (methanol) -> COC(O)c1ccc2ccc(N)cc2n1 | -47 | 7 |
| Nc1ccc2ccc(C=O)nc2c1 + OO (hydrogen peroxide) -> Nc1ccc2ccc(C(=O)O)nc2c1 + O (water) | -369 | -362 |
| Nc1ccc2ccc(C=O)nc2c1 + NO (hydroxylamine) -> Nc1ccc2ccc(C=NO)nc2c1 + O (water) | -56 | -51 |
| Nc1ccc2ccc(C=O)nc2c1 + ClCl (chlorine) -> Nc1cc(Cl)c2ccc(C=O)nc2c1 + Cl (hydrogen chloride) | -120 | -118 |
| Nc1ccc2ccc(C=O)nc2c1 + C (methane) -> C=O (formaldehyde) + Cc1ccc2ccc(N)cc2n1 | 46 | 38 |
| CC(=O)OCC(=O)C=CCC(C)(C)C + ClCl (chlorine) -> CC(=O)OC(Cl)C(=O)C=CCC(C)(C)C + Cl (hydrogen chloride) | -112 | -108 |
| CC(=O)OCC(=O)C=CCC(C)(C)C + Cl (hydrogen chloride) -> CC(=O)OCC(=O)CC(Cl)CC(C)(C)C | -44 | 8 |
| CC(=O)OCC(=O)C=CCC(C)(C)C + BrBr (bromine) -> CC(=O)OCC(=O)C(Br)C(Br)CC(C)(C)C | -93 | -39 |
| CC(=O)OCC(=O)C=CCC(C)(C)C + CN (methylamine) -> CN=C(C=CCC(C)(C)C)COC(C)=O + O (water) | -2 | 5 |
| CC(=O)OCC(=O)C=CCC(C)(C)C + O (water) -> CC(=O)OCC(=O)CC(O)CC(C)(C)C | -36 | 16 |
| CC(=O)OCC(=O)C=CCC(C)(C)C + [H][H] (hydrogen) -> CC(=O)OCC(O)C=CCC(C)(C)C | -58 | -22 |
| CC(=O)OCC(=O)C=CCC(C)(C)C + Br (hydrogen bromide) -> CC(=O)OCC(=O)C(Br)CCC(C)(C)C | -56 | -9 |
| CC(=O)OCC(=O)C=CCC(C)(C)C + [H][H] (hydrogen) -> CC(=O)OCC(=O)CCCC(C)(C)C | -109 | -72 |